# Calculated deprotonation enthalpies (gas phase, 298.15 K, ±0.02 eV)

## FC(F)(F)c1nc(Br)c[nH]1

| ion formed | atom | deprotonation enthalpy (eV) |
| --- | --- | --- |
| FC(F)(F)c1nc(Br)c[n-]1 | N | 14.097 |

## CC(C)C(C)CO

| ion formed | atom | deprotonation enthalpy (eV) |
| --- | --- | --- |
| CC(C)C(C)C[O-] | O | 16.222 |

## CCC(=O)OC(=O)Cc1ccc(C)cc1

| ion formed | atom | deprotonation enthalpy (eV) |
| --- | --- | --- |
| CCC(=O)OC(=O)[CH-]c1ccc(C)cc1 | C | 14.774 |
| C[CH-]C(=O)OC(=O)Cc1ccc(C)cc1 | C | 15.341 |